## Computed enthalpies of homolysis (gas phase, 298.15 K, ±0.6 kcal/mol)

### O=C(NCC1CC1)c1ccccc1

| bond | radicals formed | enthalpy of homolysis (kcal/mol) |
| --- | --- | --- |
| C-N | O=[C]c1ccccc1 + [NH]CC1CC1 | 96.1 |
| C-N | [NH]C(=O)c1ccccc1 + [CH2]C1CC1 | 91.9 |
| C-C | [CH2]NC(=O)c1ccccc1 + [CH]1CC1 | 92.1 |
| C-C | O=[C]NCC1CC1 + phenyl radical, [c]1ccccc1 | 100.8 |
| N-H | O=C([N]CC1CC1)c1ccccc1 + hydrogen atom, [H] | 105.9 |
| C-H | O=C(N[CH]C1CC1)c1ccccc1 + hydrogen atom, [H] | 91.8 |
| C-H | O=C(NC[C]1CC1)c1ccccc1 + hydrogen atom, [H] | 106.6 |
| C-H | O=C(NCC1[CH]C1)c1ccccc1 + hydrogen atom, [H] | 108.9 |
| C-H | O=C(NCC1CC1)c1[c]cccc1 + hydrogen atom, [H] | 110.7 |
| C-H | O=C(NCC1CC1)c1c[c]ccc1 + hydrogen atom, [H] | 112.7 |
| C-H | O=C(NCC1CC1)c1cc[c]cc1 + hydrogen atom, [H] | 112.8 |

### CSSCN

| bond | radicals formed | enthalpy of homolysis (kcal/mol) |
| --- | --- | --- |
| C-S | methyl radical, [CH3] + NCS[S] | 58.6 |
| S-S | C[S] + NC[S] | 65.8 |
| C-S | CS[S] + [CH2]N | 54.3 |
| C-N | [CH2]SSC + amino radical, [NH2] | 82.7 |
| C-H | [CH2]SSCN + hydrogen atom, [H] | 95.2 |
| C-H | CSS[CH]N + hydrogen atom, [H] | 89.0 |
| N-H | CSSC[NH] + hydrogen atom, [H] | 101.4 |

### NCCNS(=O)(=O)c1cccc(C2CC2)c1

| bond | radicals formed | enthalpy of homolysis (kcal/mol) |
| --- | --- | --- |
| C-N | amino radical, [NH2] + [CH2]CNS(=O)(=O)c1cccc(C2CC2)c1 | 88.4 |
| C-C | [CH2]N + [CH2]NS(=O)(=O)c1cccc(C2CC2)c1 | 80.7 |
| C-N | [CH2]CN + [NH]S(=O)(=O)c1cccc(C2CC2)c1 | 92.5 |
| N-S | [NH]CCN + O=[S](=O)c1cccc(C2CC2)c1 | 75.7 |
| C-S | NCCN[S](=O)=O + [c]1cccc(C2CC2)c1 | 85.4 |
| C-C | NCCNS(=O)(=O)c1c[c]ccc1 + [CH]1CC1 | 113.5 |
| N-H | [NH]CCNS(=O)(=O)c1cccc(C2CC2)c1 + hydrogen atom, [H] | 100.5 |
| C-H | N[CH]CNS(=O)(=O)c1cccc(C2CC2)c1 + hydrogen atom, [H] | 93.6 |
| C-H | NC[CH]NS(=O)(=O)c1cccc(C2CC2)c1 + hydrogen atom, [H] | 94.2 |
| N-H | NCC[N]S(=O)(=O)c1cccc(C2CC2)c1 + hydrogen atom, [H] | 104.5 |
| C-H | NCCNS(=O)(=O)c1[c]ccc(C2CC2)c1 + hydrogen atom, [H] | 114.7 |
| C-H | NCCNS(=O)(=O)c1c[c]cc(C2CC2)c1 + hydrogen atom, [H] | 112.9 |
| C-H | NCCNS(=O)(=O)c1cc[c]c(C2CC2)c1 + hydrogen atom, [H] | 113.0 |
| C-H | NCCNS(=O)(=O)c1cccc([C]2CC2)c1 + hydrogen atom, [H] | 98.4 |
| C-H | NCCNS(=O)(=O)c1cccc(C2[CH]C2)c1 + hydrogen atom, [H] | 108.4 |
| C-H | NCCNS(=O)(=O)c1[c]c(C2CC2)ccc1 + hydrogen atom, [H] | 113.5 |